Conformers of COc1ccc([C@@H](CN)Cc2cccs2)cc1, computed (gas phase, atoms numbered as in the SMILES, hydrogens last, machine-learned potential, ±0.004 eV)

| conformer | shape | energy above the lowest (eV) |
| --- | --- | --- |
| 1 | C1-O2-C3-C4 2°; C5-C6-C7-C8 126°; C6-C7-C8-N9 -61°; C7-C8-N9-H26 179°; C6-C7-C10-C11 59° | 0.000 |
| 2 | C1-O2-C3-C4 179°; C5-C6-C7-C8 -66°; C6-C7-C8-N9 -59°; C7-C8-N9-H26 -63°; C6-C7-C10-C11 173° | 0.011 |
| 3 | C1-O2-C3-C4 0°; C5-C6-C7-C8 93°; C6-C7-C8-N9 66°; C7-C8-N9-H26 -74°; C6-C7-C10-C11 172° | 0.021 |
| 4 | C1-O2-C3-C4 180°; C5-C6-C7-C8 145°; C6-C7-C8-N9 -175°; C7-C8-N9-H26 72°; C6-C7-C10-C11 -66° | 0.024 |
| 5 | C1-O2-C3-C4 -180°; C5-C6-C7-C8 141°; C6-C7-C8-N9 -175°; C7-C8-N9-H26 -177°; C6-C7-C10-C11 -67° | 0.031 |